Bond lengths and angles (computed, gas phase, atoms numbered as in the SMILES, hydrogens last):

**O/N=C/[C@H]1CCC[C@@H]2CCN[C@H]2C1**

bond: length (Å)
O1-N2: 1.407
N2=C3: 1.272
C3-C4: 1.495
C4-C5: 1.538
C5-C6: 1.532
C6-C7: 1.534
C7-C8: 1.524
C8-C9: 1.547
C9-C10: 1.529
C10-N11: 1.460
N11-C12: 1.461
C12-C13: 1.517
C13-C4: 1.532
C12-C8: 1.536

angle: value (degrees)
O1-N2-C3: 110.6
N2-C3-C4: 120.0
C3-C4-C5: 109.6
C3-C4-C13: 108.7
C5-C4-C13: 115.1
C4-C5-C6: 113.7
C5-C6-C7: 116.1
C6-C7-C8: 114.9
C7-C8-C9: 113.7
C7-C8-C12: 113.7
C9-C8-C12: 104.6
C8-C9-C10: 104.1
C9-C10-N11: 102.1
C10-N11-C12: 104.5

**O/N=C/[C@H]1CCC[C@@H]2CCN[C@@H]2C1**

bond: length (Å)
O1-N2: 1.409
N2=C3: 1.272
C3-C4: 1.498
C4-C5: 1.532
C5-C6: 1.523
C6-C7: 1.528
C7-C8: 1.528
C8-C9: 1.544
C9-C10: 1.523
C10-N11: 1.459
N11-C12: 1.466
C12-C13: 1.526
C13-C4: 1.526
C12-C8: 1.552

angle: value (degrees)
O1-N2-C3: 110.4
N2-C3-C4: 122.1
C3-C4-C5: 107.6
C3-C4-C13: 112.4
C5-C4-C13: 114.3
C4-C5-C6: 115.0
C5-C6-C7: 114.0
C6-C7-C8: 116.6
C7-C8-C9: 112.7
C7-C8-C12: 117.3
C9-C8-C12: 104.1
C8-C9-C10: 104.3
C9-C10-N11: 101.5
C10-N11-C12: 105.0